Geometry and vibrations (computed, gas phase, Å, at the energy minimum)

NC[C@H]1OCC[C@]2(NC(=O)NC3CCCC3)CCOCCC[C@H]12, C17H31N3O3:

Harmonic vibrations (cm^-1): 20, 28, 36, 59, 64, 80, 89, 100, 114, 128, 140, 185, 199, 217, 231, 242, 248, 264, 286, 294, 326, 331, 354, 356, 391, 414, 424, 451, 461, 474, 496, 509, 525, 545, 566, 603, 612, 639, 707, 754, 778, 783, 796, 809, 812, 827, 856, 862, 888, 898, 906, 912, 920, 925, 960, 967, 975, 981, 995, 999, 1018, 1035, 1046, 1049, 1061, 1072, 1076, 1101, 1107, 1129, 1136, 1138, 1143, 1157, 1168, 1180, 1203, 1210, 1221, 1227, 1232, 1246, 1252, 1263, 1265, 1275, 1289, 1300, 1305, 1311, 1321, 1322, 1329, 1332, 1338, 1346, 1356, 1364, 1372, 1388, 1392, 1394, 1398, 1401, 1403, 1406, 1414, 1421, 1428, 1475, 1481, 1485, 1490, 1497, 1500, 1502, 1507, 1509, 1513, 1522, 1524, 1527, 1552, 1670, 1747, 3000, 3016, 3018, 3020, 3021, 3022, 3025, 3033, 3043, 3048, 3050, 3056, 3060, 3064, 3068, 3071, 3082, 3085, 3088, 3097, 3106, 3108, 3109, 3115, 3120, 3122, 3123, 3491, 3573, 3592, 3601
Zero-point energy: 1278 kJ/mol
Entropy at 298.15 K (vibrations below 60 cm^-1 counted as 60): 654.7 J/(mol K)
Rotational constants (GHz): 0.389, 0.152, 0.129

54
NC[C@H]1OCC[C@]2(NC(=O)NC3CCCC3)CCOCCC[C@H]12
H 0.6486 -3.1392 -3.9958
H -2.1340 4.8796 -1.4490
C 0.9578 -0.6759 -0.7497
C -0.0572 2.5453 -1.7443
H -0.1637 1.6066 -2.2877
H -3.0284 3.6976 0.4858
C -1.1475 1.7744 1.1430
H -2.8810 -0.3909 1.3129
C 1.6460 -4.8867 -3.0758
H 2.1597 0.8073 1.2879
N 0.4648 -1.7278 -1.4920
C -2.0951 -0.4808 2.0672
H -2.1321 5.1288 0.9609
C 2.5157 -4.8294 -1.7939
H -1.6258 3.3694 2.5126
C -2.0223 4.1200 0.5538
H 1.4310 2.2147 2.0677
H 2.2408 -2.2088 -2.3948
H -0.9484 -0.0745 -0.4688
H -1.3237 -1.1219 1.6474
C 0.7115 0.3520 2.8077
C 1.3845 -2.7373 -1.9759
N -0.0182 0.0449 -0.1026
O -0.5075 0.8617 3.3351
H 2.5670 -5.7885 -1.2829
H 0.5833 -0.6812 2.4700
C -1.4680 4.2509 -0.8546
C 1.2291 1.2145 1.6785
N -2.6505 -1.1508 3.2362
C -1.1919 3.2728 1.5166
H -3.4307 -0.6180 3.6006
H 2.2717 -4.8895 -3.9664
C 0.2150 1.3476 0.5352
H -0.2587 -3.9058 -2.6995
C -1.5435 0.9171 2.3618
H -2.3528 1.4513 2.8689
H 1.7495 1.9539 -0.8100
H 3.5369 -4.5455 -2.0490
H -0.4487 -2.0667 -1.2347
C 1.8843 -3.7357 -0.9337
H 1.0457 -5.7940 -3.1083
H 1.0226 -4.1277 -0.3844
C 0.7473 -3.6356 -3.0326
H 0.9717 3.2961 -0.0083
H 1.4116 0.3477 3.6402
O -1.3819 2.9908 -1.5044
H 0.4586 3.2514 -2.4048
H -0.4880 4.7370 -0.8379
H -1.9524 -1.1559 3.9699
C 0.7785 2.3398 -0.4941
H -0.1874 3.6891 1.6023
O 2.1502 -0.4219 -0.6872
H 2.5703 -3.2847 -0.2197
H -1.9141 1.6123 0.3805

NC[C@H]1ON[C@H](C(F)F)[C@H]1[C@@H](O)C1CCC1, C10H18F2N2O2:

Harmonic vibrations (cm^-1): 38, 58, 67, 81, 104, 116, 144, 175, 210, 225, 244, 264, 280, 294, 314, 347, 393, 438, 463, 527, 592, 601, 668, 699, 760, 770, 813, 832, 861, 865, 874, 888, 914, 923, 934, 944, 970, 974, 998, 1027, 1050, 1052, 1066, 1076, 1087, 1098, 1133, 1149, 1156, 1169, 1190, 1205, 1222, 1226, 1256, 1262, 1265, 1282, 1286, 1287, 1306, 1324, 1341, 1351, 1357, 1387, 1411, 1417, 1421, 1429, 1435, 1483, 1490, 1505, 1513, 1517, 1525, 1641, 3007, 3022, 3053, 3059, 3068, 3073, 3083, 3086, 3094, 3107, 3113, 3119, 3123, 3137, 3443, 3448, 3501, 3586
Zero-point energy: 767 kJ/mol
Entropy at 298.15 K (vibrations below 60 cm^-1 counted as 60): 522.1 J/(mol K)
Rotational constants (GHz): 0.691, 0.417, 0.316

34
NC[C@H]1ON[C@H](C(F)F)[C@H]1[C@@H](O)C1CCC1
C 2.2758 -2.5903 -0.8334
H -0.6125 2.4214 -0.9059
O -0.8510 -1.1520 1.1912
H 2.3923 -0.3659 -1.2250
F 0.7625 3.6141 0.7478
N -2.7688 -0.1471 -0.5398
H -0.4183 -1.2857 -1.5150
H -1.6339 -1.0164 0.6194
H -3.3650 -0.6548 -1.1791
C 0.4316 -1.4446 -0.8549
C 0.2172 0.8578 0.2900
H -2.5978 1.6091 -1.7287
H 1.7985 -1.3393 -2.5769
H -1.4211 0.3519 -2.0687
H 0.8365 3.3139 2.7105
H 0.6028 0.8208 2.4440
H 2.8490 -3.2795 -1.4487
C 0.2098 1.5000 1.6865
H 2.8151 -2.4268 0.0977
H -1.5788 0.8351 2.2010
N -1.1871 1.7528 1.9989
H 1.1322 -0.8801 1.0595
C -1.0002 1.5675 -0.3476
C 1.8349 -1.2631 -1.4915
H -3.3772 0.3513 0.0989
C -1.9702 0.8424 -1.2665
F 2.3430 2.4602 1.7095
O -1.7806 2.1159 0.7404
H 0.3904 -3.5806 -1.3698
H 1.1118 1.1582 -0.2564
C 1.0182 2.7737 1.7837
C 0.7869 -2.9284 -0.5936
C 0.2509 -0.6713 0.4421
H 0.5030 -3.3206 0.3804